Calculated positions (bohr), relaxed molecules. Atoms in no particular order

N1: at (0.214, -5.466, 2.389)
C2: at (-2.724, -0.874, -1.666)
H3: at (3.077, -0.119, -0.171)
H4: at (5.033, 1.448, 2.056)
Si5: at (-0.645, 3.279, 1.436)
O6: at (-2.623, 2.967, -3.415)
H7: at (-4.216, 2.160, -6.882)
C8: at (3.388, 0.221, 1.843)
C9: at (3.905, -2.270, 3.183)
C10: at (1.851, -4.072, 2.773)
H11: at (-2.496, -2.397, -0.335)
H12: at (0.717, 5.501, 0.435)
C13: at (-3.659, 1.350, -5.104)
O14: at (1.256, 1.361, 2.966)
C15: at (-2.048, 1.585, -1.281)
C16: at (-3.768, -1.027, -4.152)
H17: at (5.658, -3.095, 2.491)
H18: at (-2.526, 4.057, 3.319)
H19: at (4.098, -1.932, 5.205)
H20: at (-4.496, -2.674, -5.091)

SMILES: N#CCCO[SiH2]c1ccco1

---

C1: at (2.001, -2.470, 2.791)
H2: at (0.374, 2.719, 1.651)
C3: at (-1.557, 2.203, 2.070)
H4: at (-8.456, 0.572, 3.801)
C5: at (-6.522, 1.010, 3.319)
H6: at (3.390, -3.714, 3.626)
H7: at (6.449, 1.231, -8.342)
H8: at (4.604, -1.352, -9.332)
C9: at (4.984, -1.795, -3.281)
C10: at (5.520, -1.342, -5.457)
N11: at (4.604, -2.395, -0.841)
C12: at (-4.563, -0.584, 4.016)
H13: at (1.023, -0.798, -0.879)
C14: at (-2.059, -0.042, 3.371)
C15: at (-5.970, 3.205, 1.987)
H16: at (-0.267, -2.623, 6.002)
C17: at (6.139, -0.788, -8.086)
Cl18: at (-8.398, 5.214, 1.123)
C19: at (2.485, -1.775, 0.189)
H20: at (7.846, -1.778, -8.668)
C21: at (-3.497, 3.824, 1.369)
H22: at (-3.102, 5.560, 0.373)
H23: at (-4.983, -2.293, 5.057)
C24: at (-0.047, -1.791, 4.144)

SMILES: CC#C/N=C/C=C\c1ccc(Cl)cc1